Computed reaction energies (gas phase, 298.15 K, ±0.4 to 1.3 kcal/mol)

reaction: type, heat of reaction (kcal/mol), ΔG (kcal/mol)
COc1ccc(COC(=S)C[Si](C)(C)C)cc1 + O[N+](=O)[O-] = COc1ccc(COC(=S)C[Si](C)(C)C)cc1[N+](=O)[O-] + O: nitration of the aromatic ring with nitric acid, -25.0, -23.5
COc1ccc(COC(=S)C[Si](C)(C)C)cc1 + ClCl = COc1ccc(COC(=S)C[Si](C)(C)C)cc1Cl + Cl: chlorination of the aromatic ring, -27.7, -26.9
COc1ccc(COC(=S)C[Si](C)(C)C)cc1 + C = CC[Si](C)(C)C + COc1ccc(COC=S)cc1: exchange of groups with methane, 14.7, 10.4
COc1ccc(COC(=S)C[Si](C)(C)C)cc1 + ClCl = COc1ccc(COC(=S)C[Si](C)(C)C)c(Cl)c1 + Cl: chlorination of the aromatic ring, -29.0, -28.4
COc1ccc(COC(=S)C[Si](C)(C)C)cc1 + O[N+](=O)[O-] = COc1ccc(COC(=S)C[Si](C)(C)C)c([N+](=O)[O-])c1 + O: nitration of the aromatic ring with nitric acid, -27.2, -25.4
COc1ccc(COC(=S)C[Si](C)(C)C)cc1 + C = COc1ccc(COC(C)=S)cc1 + C[Si](C)(C)C: exchange of groups with methane, 5.3, 2.5
COc1ccc(COC(=S)C[Si](C)(C)C)cc1 + ClCl = COc1ccc(C(Cl)OC(=S)C[Si](C)(C)C)cc1 + Cl: chlorination of a saturated carbon, -29.2, -28.7
COc1ccc(COC(=S)C[Si](C)(C)C)cc1 + ClCl = COc1ccc(COC(=S)C[Si](C)(C)CCl)cc1 + Cl: chlorination of a saturated carbon, -25.0, -24.4
N#Cc1nc(N)cc(O)n1 + O[N+](=O)[O-] = N#Cc1nc(N)c([N+](=O)[O-])c(O)n1 + O: nitration of the aromatic ring with nitric acid, -27.2, -25.0
N#Cc1nc(N)cc(O)n1 + ClCl = N#Cc1nc(N)c(Cl)c(O)n1 + Cl: chlorination of the aromatic ring, -27.0, -26.7
N#Cc1nc(N)cc(O)n1 + O = NC(=O)c1nc(N)cc(O)n1: addition of water to the C≡N bond, -21.6, -10.3
N#Cc1nc(N)cc(O)n1 + C = C#N + Cc1nc(N)cc(O)n1: exchange of groups with methane, 1.3, 0.4
N#CCC(=O)C=CCc1ccccc1 + NO = N#CCC(C=CCc1ccccc1)=NO + O: oxime formation, -12.0, -10.0
N#CCC(=O)C=CCc1ccccc1 + Br = N#CCC(=O)C(Br)CCc1ccccc1: addition of hydrogen bromide to the C=C bond, -14.3, -2.8
N#CCC(=O)C=CCc1ccccc1 + C = CC#N + CC(=O)C=CCc1ccccc1: exchange of groups with methane, -1.0, -2.6
N#CCC(=O)C=CCc1ccccc1 + C#N = N#CCC(O)(C#N)C=CCc1ccccc1: addition of hydrogen cyanide to the carbonyl group, -8.3, 3.3
N#CCC(=O)C=CCc1ccccc1 + [H][H] = N#CCC(=O)CCCc1ccccc1: hydrogenation of the C=C bond, -28.4, -18.7
N#CCC(=O)C=CCc1ccccc1 + [H][H] = N#CCC(O)C=CCc1ccccc1: hydrogenation of the C=O bond, -15.4, -6.4
N#CCC(=O)C=CCc1ccccc1 + CN = CN=C(C=CCc1ccccc1)CC#N + O: imine formation with methylamine, -2.5, -1.0
N#CCC(=O)C=CCc1ccccc1 + CO = COC(O)(C=CCc1ccccc1)CC#N: addition of methanol to the carbonyl group, -9.4, 3.8
CC(C)c1nc(Cl)co1 + ClCl = CC(C)c1nc(Cl)c(Cl)o1 + Cl: chlorination of the aromatic ring, -25.1, -24.6
CC(C)c1nc(Cl)co1 + C = CC + CCc1nc(Cl)co1: exchange of groups with methane, 4.0, 2.9
CC(C)c1nc(Cl)co1 + C = CCC + Cc1nc(Cl)co1: exchange of groups with methane, 3.7, 1.6
CC(C)c1nc(Cl)co1 + ClCl = CC(CCl)c1nc(Cl)co1 + Cl: chlorination of a saturated carbon, -27.9, -27.4
CC(C)c1nc(Cl)co1 + ClCl = CC(C)(Cl)c1nc(Cl)co1 + Cl: chlorination of a saturated carbon, -29.7, -28.6
CC(C)c1nc(Cl)co1 + O[N+](=O)[O-] = CC(C)c1nc(Cl)c([N+](=O)[O-])o1 + O: nitration of the aromatic ring with nitric acid, -21.4, -20.1
CC(=O)Nc1cscc1C1CC1 + ClCl = CC(=O)Nc1cscc1C1(Cl)CC1 + Cl: chlorination of a saturated carbon, -29.4, -28.6
CC(=O)Nc1cscc1C1CC1 + O = CC(=O)O + Nc1cscc1C1CC1: hydrolysis of the C(=O)-N bond, 3.8, 2.3
CC(=O)Nc1cscc1C1CC1 + ClCl = CC(=O)Nc1csc(Cl)c1C1CC1 + Cl: chlorination of the aromatic ring, -25.6, -24.9
CC(=O)Nc1cscc1C1CC1 + [H][H] = CC(=O)Nc1cscc1C(C)C: opening of the three-membered ring with hydrogen, -35.9, -27.6
CC(=O)Nc1cscc1C1CC1 + O[N+](=O)[O-] = CC(=O)Nc1csc([N+](=O)[O-])c1C1CC1 + O: nitration of the aromatic ring with nitric acid, -25.2, -23.5
CC(=O)Nc1cscc1C1CC1 + ClCl = O=C(CCl)Nc1cscc1C1CC1 + Cl: chlorination of a saturated carbon, -27.3, -26.0
CC(=O)Nc1cscc1C1CC1 + O[N+](=O)[O-] = CC(=O)Nc1c(C2CC2)csc1[N+](=O)[O-] + O: nitration of the aromatic ring with nitric acid, -26.4, -24.5
CC(=O)Nc1cscc1C1CC1 + ClCl = CC(=O)Nc1c(C2CC2)csc1Cl + Cl: chlorination of the aromatic ring, -23.3, -22.8
O=C(CS)Nc1cccc(O)c1 + ClCl = O=C(CS)Nc1cc(O)ccc1Cl + Cl: chlorination of the aromatic ring, -29.5, -28.8
O=C(CS)Nc1cccc(O)c1 + O = Nc1cccc(O)c1 + O=C(O)CS: hydrolysis of the C(=O)-N bond, 5.2, 3.1
O=C(CS)Nc1cccc(O)c1 + O[N+](=O)[O-] = O=C(CS)Nc1cc(O)ccc1[N+](=O)[O-] + O: nitration of the aromatic ring with nitric acid, -29.8, -27.8
O=C(CS)Nc1cccc(O)c1 + ClCl = O=C(CS)Nc1cccc(O)c1Cl + Cl: chlorination of the aromatic ring, -29.6, -28.8
O=C(CS)Nc1cccc(O)c1 + C = CCS + O=CNc1cccc(O)c1: exchange of groups with methane, 8.9, 6.5
O=C(CS)Nc1cccc(O)c1 + ClCl = O=C(Nc1cccc(O)c1)C(S)Cl + Cl: chlorination of a saturated carbon, -24.5, -23.8
O=C(CS)Nc1cccc(O)c1 + O[N+](=O)[O-] = O=C(CS)Nc1cc(O)cc([N+](=O)[O-])c1 + O: nitration of the aromatic ring with nitric acid, -29.9, -28.4
O=C(CS)Nc1cccc(O)c1 + C = CC(=O)Nc1cccc(O)c1 + CS: exchange of groups with methane, 3.7, 0.8
C=CC1CC(F)CC1C(=O)Oc1nc2ncc(C(F)F)cc2o1 + O[N+](=O)[O-] = C=CC1CC(F)CC1C(=O)Oc1nc2nc([N+](=O)[O-])c(C(F)F)cc2o1 + O: nitration of the aromatic ring with nitric acid, -23.7, -21.9
C=CC1CC(F)CC1C(=O)Oc1nc2ncc(C(F)F)cc2o1 + BrBr = O=C(Oc1nc2ncc(C(F)F)cc2o1)C1CC(F)CC1C(Br)CBr: addition of bromine to the C=C bond, -29.2, -16.3
C=CC1CC(F)CC1C(=O)Oc1nc2ncc(C(F)F)cc2o1 + C=CC=C = O=C(Oc1nc2ncc(C(F)F)cc2o1)C1CC(F)CC1C1CC=CCC1: Diels-Alder reaction with 1,3-butadiene, -39.0, -23.5
C=CC1CC(F)CC1C(=O)Oc1nc2ncc(C(F)F)cc2o1 + O[N+](=O)[O-] = C=CC1CC(F)CC1C(=O)Oc1nc2ncc(C(F)F)c([N+](=O)[O-])c2o1 + O: nitration of the aromatic ring with nitric acid, -17.9, -15.6
C=CC1CC(F)CC1C(=O)Oc1nc2ncc(C(F)F)cc2o1 + O = O=C(Oc1nc2ncc(C(F)F)cc2o1)C1CC(F)CC1CCO: addition of water to the C=C bond, -8.3, 3.5
C=CC1CC(F)CC1C(=O)Oc1nc2ncc(C(F)F)cc2o1 + ClCl = C=CC1CC(F)C(Cl)C1C(=O)Oc1nc2ncc(C(F)F)cc2o1 + Cl: chlorination of a saturated carbon, -27.7, -26.8
C=CC1CC(F)CC1C(=O)Oc1nc2ncc(C(F)F)cc2o1 + O = C=CC1CC(F)CC1C(=O)O + Oc1nc2ncc(C(F)F)cc2o1: hydrolysis of the C(=O)-O bond, -6.8, -8.8
C=CC1CC(F)CC1C(=O)Oc1nc2ncc(C(F)F)cc2o1 + Br = O=C(Oc1nc2ncc(C(F)F)cc2o1)C1CC(F)CC1CCBr: addition of hydrogen bromide to the C=C bond, -16.6, -4.7
COc1ccc(CC[Si](C)(C)C)cc1 + ClCl = C[Si](C)(C)CCc1ccc(OCCl)cc1 + Cl: chlorination of a saturated carbon, -30.4, -29.5
COc1ccc(CC[Si](C)(C)C)cc1 + ClCl = COc1ccc(CC[Si](C)(C)C)cc1Cl + Cl: chlorination of the aromatic ring, -28.0, -27.2
COc1ccc(CC[Si](C)(C)C)cc1 + O[N+](=O)[O-] = COc1ccc(CC[Si](C)(C)C)c([N+](=O)[O-])c1 + O: nitration of the aromatic ring with nitric acid, -29.1, -27.6
COc1ccc(CC[Si](C)(C)C)cc1 + C = CC[Si](C)(C)C + COc1ccc(C)cc1: exchange of groups with methane, 3.9, -0.3
COc1ccc(CC[Si](C)(C)C)cc1 + C = CCc1ccc(OC)cc1 + C[Si](C)(C)C: exchange of groups with methane, 0.8, -1.2
COc1ccc(CC[Si](C)(C)C)cc1 + ClCl = COc1ccc(CC[Si](C)(C)C)c(Cl)c1 + Cl: chlorination of the aromatic ring, -30.0, -29.7
COc1ccc(CC[Si](C)(C)C)cc1 + O[N+](=O)[O-] = COc1ccc(CC[Si](C)(C)C)cc1[N+](=O)[O-] + O: nitration of the aromatic ring with nitric acid, -25.4, -23.8
COc1ccc(CC[Si](C)(C)C)cc1 + ClCl = COc1ccc(CC(Cl)[Si](C)(C)C)cc1 + Cl: chlorination of a saturated carbon, -30.1, -29.4
C#CCC1=CC(C(F)F)C1 + [H][H] = C=CCC1=CC(C(F)F)C1: hydrogenation of the C#C bond to C=C, -41.0, -32.2
C#CCC1=CC(C(F)F)C1 + Cl = C#CCC1CC(C(F)F)C1Cl: addition of hydrogen chloride to the C=C bond, -18.9, -7.6
C#CCC1=CC(C(F)F)C1 + C = C#C + CCC1=CC(C(F)F)C1: exchange of groups with methane, 5.8, 5.7
C#CCC1=CC(C(F)F)C1 + O = C#CCC1(O)CC(C(F)F)C1: addition of water to the C=C bond, -18.0, -6.1
C#CCC1=CC(C(F)F)C1 + O = C#CCC1CC(C(F)F)C1O: addition of water to the C=C bond, -15.6, -3.9
C#CCC1=CC(C(F)F)C1 + Br = C#CCC1(Br)CC(C(F)F)C1: addition of hydrogen bromide to the C=C bond, -21.4, -9.9
C#CCC1=CC(C(F)F)C1 + [H][H] = C#CCC1CC(C(F)F)C1: hydrogenation of the C=C bond, -32.3, -23.1
C#CCC1=CC(C(F)F)C1 + Cl = C#CCC1(Cl)CC(C(F)F)C1: addition of hydrogen chloride to the C=C bond, -20.0, -8.5
N#CN1CCC(O)CC1=O + ClCl = N#CN1CCC(O)C(Cl)C1=O + Cl: chlorination of a saturated carbon, -26.1, -25.2
N#CN1CCC(O)CC1=O + ClCl = N#CN1C(=O)CC(O)CC1Cl + Cl: chlorination of a saturated carbon, -28.3, -27.7
N#CN1CCC(O)CC1=O = N#CN1CCC(=O)CC1=O + [H][H]: loss of hydrogen from the alcohol, 18.1, 8.8
N#CN1CCC(O)CC1=O + O = NC(=O)N1CCC(O)CC1=O: addition of water to the C≡N bond, -35.1, -23.3
N#CN1CCC(O)CC1=O = N#CN1CCC=CC1=O + O: loss of water, 8.7, -2.6
N#CN1CCC(O)CC1=O = N#CN1CC=CCC1=O + O: loss of water, 10.6, -1.5
COC(=O)C(C)C + ClCl = COC(=O)C(C)(C)Cl + Cl: chlorination of a saturated carbon, -29.0, -28.0
COC(=O)C(C)C + ClCl = CC(C)C(=O)OCCl + Cl: chlorination of a saturated carbon, -26.9, -26.5
COC(=O)C(C)C + C = CC + CCC(=O)OC: exchange of groups with methane, 3.5, 2.3
COC(=O)C(C)C + O = CC(C)C(=O)O + CO: hydrolysis of the C(=O)-O bond, 4.8, 3.7
C#CCN + [H][H] = C=CCN: hydrogenation of the C#C bond to C=C, -40.9, -31.8
C#CCN + ClCl = C#CC(N)Cl + Cl: chlorination of a saturated carbon, -30.6, -30.1
C#CCN + C = C#CC + CN: exchange of groups with methane, 2.7, 1.7
C#CCN + C = C#C + CCN: exchange of groups with methane, 6.0, 6.1